Computed binding of pairs of molecules (gas phase, best geometry found, against the relaxed molecules far apart, machine-learned potential, ±0.4 kJ/mol)

pair: binding energy (kJ/mol)
- CSCSSC with acetaldehyde, CC=O: 20
- C=C=C[C@@H]1CO1 with chloroform, ClC(Cl)Cl: 24
- CN(C)CS with uracil, O=c1cc[nH]c(=O)[nH]1: 42

21
CSCSSC and CC=O, binding energy 20 kJ/mol
C 1.55 1.06 2.87
S 0.08 0.44 2.03
C 0.83 -0.76 0.93
S 1.75 0.10 -0.39
S 2.43 -1.45 -1.51
C 1.02 -1.76 -2.60
H 1.22 1.80 3.59
H 2.05 0.25 3.39
H 2.24 1.53 2.16
H 1.51 -1.42 1.48
H 0.02 -1.34 0.50
H 0.11 -1.93 -2.03
H 0.88 -0.92 -3.28
H 1.26 -2.66 -3.17
C -2.88 1.39 -0.31
C -1.85 0.49 -0.91
O -1.87 -0.71 -0.83
H -3.31 2.02 -1.09
H -2.39 2.05 0.41
H -3.65 0.81 0.19
H -1.02 0.99 -1.44

17
C=C=C[C@@H]1CO1 and ClC(Cl)Cl, binding energy 24 kJ/mol
C -0.15 1.15 3.62
C 0.04 0.80 2.38
C 0.23 0.43 1.14
C 0.29 -0.99 0.73
C 1.04 -1.40 -0.45
O -0.39 -1.32 -0.49
H 0.68 1.28 4.30
H -1.15 1.32 4.00
H 0.37 1.17 0.36
H 0.13 -1.72 1.52
H 1.43 -2.41 -0.52
H 1.55 -0.65 -1.04
Cl -2.31 0.88 -3.88
C -0.85 0.41 -3.02
Cl 0.05 1.84 -2.49
Cl 0.17 -0.62 -4.03
H -1.12 -0.15 -2.14